Reaction thermochemistry (computed, isolated molecules, 298.15 K, from a machine-learned potential, ±2 kJ/mol)

reaction	type	heat of reaction (kJ/mol)
O=C(NCO)NCF + chlorine, ClCl = O=C(NCO)NC(F)Cl + hydrogen chloride, Cl	chlorination of a saturated carbon	-120.0
O=C(NCO)NCF + water, O = NCO + O=C(O)NCF	hydrolysis of the C(=O)-N bond	20.1